## Bonds broken and formed (computed, gas phase, 298.15 K, bond dissociation enthalpies in kcal/mol, ±0.6 kcal/mol)

CS(=O)(=O)C1=CC(=O)OC1=O + hydrogen peroxide (OO) -> O=C1C=C(O)C(=O)O1 + CS(=O)(=O)O
Broken: C-S in CS(=O)(=O)C1=CC(=O)OC1=O 82.1, O-O in hydrogen peroxide (OO) 50.1
Formed: C-O in O=C1C=C(O)C(=O)O1 121.7, S-O in CS(=O)(=O)O 90.4
ΔH = 132.2 - 212.1 = -79.9 kcal/mol